**Calculated geometry (isolated molecules, Å, at the energy minimum)**

CCCC(=O)C[C@H](O)SC, C7H14O2S:

Rotational constants (GHz): 1.996, 0.559, 0.495

24
C7H14O2S
H 4.4217 0.1429 1.7161
C 1.4603 -0.6698 0.1089
H -4.5613 0.3598 0.4530
H 1.7903 -1.6071 -0.3527
H 3.0572 -0.7470 2.3857
C -3.7501 1.0022 0.7891
H -3.6802 1.8806 0.1547
H 3.9667 -1.4154 1.0337
H -2.8592 -0.7071 -1.3709
C 2.6387 0.2073 0.4859
H -0.6095 -1.0082 -2.3598
C -2.0194 -0.0993 -1.0374
C 0.4854 -0.0202 -0.8334
H 0.8881 -0.9702 0.9940
C 3.5746 -0.4915 1.4605
H -3.9337 1.3047 1.8166
C -0.7072 -0.8435 -1.2851
H -0.7251 -1.8097 -0.7832
O 0.6263 1.1226 -1.2267
S -2.1840 0.1165 0.7707
H -1.2257 1.5245 -1.6719
H 2.2639 1.1356 0.9167
H 3.1766 0.4895 -0.4197
O -2.0945 1.1028 -1.7447

O=[N+]([O-])CCCCC(F)(F)F, C5H8F3NO2:

Rotational constants (GHz): 2.365, 0.555, 0.531

19
C5H8F3NO2
N -0.0040 -2.3635 0.5157
H 1.2653 1.3354 1.0071
C -0.9181 1.9572 -0.6589
H 1.3576 0.2223 -1.1865
H 2.1351 -0.7444 0.0541
H -1.1245 1.6871 1.4032
H 0.5216 -0.0636 1.7399
F -2.0975 2.5837 -0.7111
C 0.3027 -1.5405 -0.6920
H -1.5574 0.2838 0.4449
O 0.9023 -3.0422 0.9713
F -0.7993 1.2615 -1.8049
C -0.8184 1.0763 0.5554
C 0.5770 0.5130 0.8152
F 0.0341 2.8993 -0.6806
H 0.8278 -2.1969 -1.3791
H -0.6527 -1.2368 -1.1046
C 1.1733 -0.3621 -0.2860
O -1.1248 -2.2695 0.9970